Relaxed molecules, computed positions (Å). Atoms in no particular order

atom x y z
H1 -1.265 -2.041 -1.857
H2 -1.579 -3.022 0.489
C3 0.506 -1.143 -1.046
C4 -2.742 -1.939 1.927
C5 -1.830 -0.973 -0.100
H6 0.184 2.954 -1.762
H7 0.717 -1.949 -0.339
H8 1.059 -1.356 -1.963
H9 3.094 -0.215 -0.953
H10 4.415 1.811 -0.923
H11 0.449 0.439 0.422
C12 3.979 2.048 0.039
H13 2.595 -0.822 0.628
C14 -2.012 -2.064 0.752
C15 3.051 1.263 0.584
H16 -3.567 1.335 1.688
C17 0.918 1.265 -1.477
H18 2.623 1.534 1.544
H19 4.322 2.943 0.536
H20 -2.261 1.106 -0.393
H21 -3.876 -0.613 3.183
C22 -0.996 -1.116 -1.345
C23 -3.132 0.380 1.430
O24 1.430 1.248 -2.566
C25 -2.399 0.249 0.254
H26 -2.875 -2.795 2.574
C27 1.037 0.161 -0.453
C28 -3.306 -0.713 2.271
O29 0.164 2.300 -1.051
C30 2.514 0.024 -0.060
H31 -1.219 -0.299 -2.035

Bonds of each atom but hydrogen, with their lengths:
C3: H7 1.093, H8 1.092, C22 1.532, C27 1.528
C4: C14 1.389, H26 1.081, C28 1.393
C5: C14 1.396, C22 1.505, C25 1.394
C12: H10 1.082, C15 1.332, H19 1.080
C14: H2 1.084, C4 1.389, C5 1.396
C15: C12 1.332, H18 1.085, C30 1.496
C17: O24 1.203, C27 1.510, O29 1.350
C22: H1 1.091, C3 1.532, C5 1.505, H31 1.092
C23: H16 1.081, C25 1.392, C28 1.390
O24: C17 1.203
C25: C5 1.394, H20 1.083, C23 1.392
C27: C3 1.528, H11 1.090, C17 1.510, C30 1.535
C28: C4 1.393, H21 1.080, C23 1.390
O29: H6 0.966, C17 1.350
C30: H9 1.091, H13 1.093, C15 1.496, C27 1.535

Double bonds: C12=C15, C17=O24
Aromatic bonds: C4:C14, C4:C28, C5:C14, C5:C25, C23:C25, C23:C28

SMILES: C=CC[C@H](CCc1ccccc1)C(=O)O

Atoms in the order of the SMILES: C12, C15, C30, C27, C3, C22, C5, C14, C4, C28, C23, C25, C17, O24, O29

---

atom x y z
C1 -1.401 0.245 -1.773
N2 -2.160 -1.987 -1.472
C3 0.943 0.085 -0.886
N4 2.381 0.628 2.506
O5 -2.509 -0.619 -1.458
O6 3.555 0.415 2.244
O7 1.953 0.924 3.610
H8 -0.932 -0.072 -2.700
C9 1.869 0.185 0.144
C10 0.072 0.766 1.675
C11 1.411 0.524 1.407
H12 -1.887 0.853 0.815
H13 1.271 -0.203 -1.875
O14 -3.050 -2.692 -1.100
H15 -1.904 1.197 -1.929
C16 -0.836 0.672 0.632
H17 -0.234 1.023 2.677
O18 -1.051 -2.271 -1.849
H19 2.919 -0.005 -0.012
C20 -0.407 0.333 -0.652

Bonds of each atom but hydrogen, with their lengths:
C1: O5 1.440, H8 1.086, H15 1.088, C20 1.501
N2: O5 1.412, O14 1.195, O18 1.205
C3: C9 1.389, H13 1.081, C20 1.392
N4: O6 1.222, O7 1.220, C11 1.470
O5: C1 1.440, N2 1.412
O6: N4 1.222
O7: N4 1.220
C9: C3 1.389, C11 1.386, H19 1.078
C10: C11 1.387, C16 1.386, H17 1.079
C11: N4 1.470, C9 1.386, C10 1.387
O14: N2 1.195
C16: C10 1.386, H12 1.082, C20 1.396
O18: N2 1.205
C20: C1 1.501, C3 1.392, C16 1.396

Double bonds: N2=O18, N4=O7
Aromatic bonds: C3:C9, C3:C20, C9:C11, C10:C11, C10:C16, C16:C20

SMILES: O=[N+]([O-])OCc1ccc([N+](=O)[O-])cc1

Atoms in the order of the SMILES: O18, N2, O14, O5, C1, C20, C3, C9, C11, N4, O7, O6, C10, C16

---

atom x y z
H1 0.565 1.585 3.626
H2 1.677 -0.588 -2.098
C3 0.896 -1.303 -1.846
H4 0.939 -2.112 -2.575
H5 -1.500 -2.275 -0.481
C6 -0.719 0.499 -0.464
O7 1.205 -0.411 1.660
H8 -0.821 1.329 2.509
P9 -0.753 -0.505 -2.007
H10 -2.850 -1.367 -1.190
S11 1.279 1.017 1.512
O12 2.530 1.704 1.564
C13 0.563 1.287 -0.181
H14 0.143 2.847 2.435
H15 -1.994 -2.566 -2.167
H16 1.073 -1.707 -0.850
O17 -1.655 0.645 0.295
C18 0.158 1.779 2.635
C19 -1.878 -1.811 -1.391
O20 1.142 1.952 -0.987

Bonds of each atom but hydrogen, with their lengths:
C3: H2 1.088, H4 1.090, P9 1.839, H16 1.089
C6: P9 1.841, C13 1.531, O17 1.214
O7: S11 1.438
P9: C3 1.839, C6 1.841, C19 1.830
S11: O7 1.438, O12 1.428, C13 1.858, C18 1.760
O12: S11 1.428
C13: C6 1.531, S11 1.858, O20 1.195
O17: C6 1.214
C18: H1 1.089, H8 1.085, S11 1.760, H14 1.087
C19: H5 1.089, P9 1.830, H10 1.087, H15 1.089
O20: C13 1.195

Double bonds: C6=O17, O7=S11, S11=O12, C13=O20

SMILES: CP(C)C(=O)C(=O)S(C)(=O)=O

Atoms in the order of the SMILES: C19, P9, C3, C6, O17, C13, O20, S11, C18, O12, O7

---

atom x y z
H1 1.887 -0.438 -0.340
H2 -2.887 -0.518 -0.549
H3 -2.494 -1.994 0.330
C4 -0.180 -2.334 -0.934
H5 -1.268 2.434 -0.674
O6 0.855 -2.388 -1.581
C7 1.546 2.564 1.200
C8 0.328 2.962 0.650
C9 2.220 3.418 2.135
H10 -0.102 3.912 0.930
Cl11 -0.367 -3.298 1.597
H12 -1.674 -3.800 -0.296
C13 -0.485 -0.024 -1.561
N14 2.760 4.108 2.893
C15 0.232 0.901 -0.609
H16 -1.824 -0.456 0.868
C17 1.455 0.512 -0.056
H18 0.002 -4.379 -0.456
C19 -2.101 -1.044 -0.008
H20 -1.345 0.485 -1.999
H21 3.057 1.039 1.272
H22 0.183 -0.343 -2.357
N23 -0.966 -1.228 -0.893
C24 -0.628 -3.553 -0.150
C25 -0.321 2.126 -0.249
C26 2.111 1.336 0.843

Bonds of each atom but hydrogen, with their lengths:
C4: O6 1.222, N23 1.357, C24 1.517
O6: C4 1.222
C7: C8 1.394, C9 1.435, C26 1.398
C8: C7 1.394, H10 1.080, C25 1.389
C9: C7 1.435, N14 1.159
Cl11: C24 1.785
C13: C15 1.509, H20 1.091, H22 1.087, N23 1.458
N14: C9 1.159
C15: C13 1.509, C17 1.397, C25 1.391
C17: H1 1.082, C15 1.397, C26 1.385
C19: H2 1.090, H3 1.082, H16 1.091, N23 1.451
N23: C4 1.357, C13 1.458, C19 1.451
C24: C4 1.517, Cl11 1.785, H12 1.085, H18 1.083
C25: H5 1.083, C8 1.389, C15 1.391
C26: C7 1.398, C17 1.385, H21 1.080

Double bond: C4=O6
Triple bond: C9#N14
Aromatic bonds: C7:C8, C7:C26, C8:C25, C15:C17, C15:C25, C17:C26

SMILES: CN(Cc1ccc(C#N)cc1)C(=O)CCl

Atoms in the order of the SMILES: C19, N23, C13, C15, C25, C8, C7, C9, N14, C26, C17, C4, O6, C24, Cl11